Reaction energies (calculated, isolated molecules, 298.15 K, ±3 kJ/mol)

{"reaction": "COC(=O)CC(O)C(O)C[N+](=O)[O-] + water (O) -> O=C(O)CC(O)C(O)C[N+](=O)[O-] + methanol (CO)", "type": "reverse of the esterification with methanol", "reaction_enthalpy_kj_per_mol": 19.0, "gibbs_energy_of_reaction_kj_per_mol": 12.5}
{"reaction": "CC(O)C(O)C[N+](=O)[O-] + carbon dioxide (O=C=O) -> O=C(O)CC(O)C(O)C[N+](=O)[O-]", "type": "reverse of the loss of carbon dioxide", "reaction_enthalpy_kj_per_mol": 16.1, "gibbs_energy_of_reaction_kj_per_mol": 61.3}
{"reaction": "O=C(O)CC=C(O)C[N+](=O)[O-] + water (O) -> O=C(O)CC(O)C(O)C[N+](=O)[O-]", "type": "reverse of the loss of water", "reaction_enthalpy_kj_per_mol": -42.9, "gibbs_energy_of_reaction_kj_per_mol": 5.0}
{"reaction": "CC(O)CC(=O)O + O=[N+]([O-])CCO -> O=C(O)CC(O)C(O)C[N+](=O)[O-] + methane (C)", "type": "reverse of the exchange of groups with methane", "reaction_enthalpy_kj_per_mol": -28.9, "gibbs_energy_of_reaction_kj_per_mol": -18.4}
{"reaction": "O=C(O)CCC(O)=CC(F)F + water (O) -> O=C(O)CCC(O)C(O)C(F)F", "type": "reverse of the loss of water", "reaction_enthalpy_kj_per_mol": -21.1, "gibbs_energy_of_reaction_kj_per_mol": 26.1}
{"reaction": "O=C(O)CCC(O)C(O)(Cl)C(F)F + hydrogen chloride (Cl) -> O=C(O)CCC(O)C(O)C(F)F + chlorine (ClCl)", "type": "reverse of the chlorination of a saturated carbon", "reaction_enthalpy_kj_per_mol": 127.2, "gibbs_energy_of_reaction_kj_per_mol": 123.9}
{"reaction": "O=C(O)CCC(O)C=C(F)F + water (O) -> O=C(O)CCC(O)C(O)C(F)F", "type": "reverse of the loss of water", "reaction_enthalpy_kj_per_mol": -73.7, "gibbs_energy_of_reaction_kj_per_mol": -22.9}
{"reaction": "O=C(O)CCC(O)C(=O)C(F)F + hydrogen ([H][H]) -> O=C(O)CCC(O)C(O)C(F)F", "type": "reverse of the loss of hydrogen from the alcohol", "reaction_enthalpy_kj_per_mol": -88.6, "gibbs_energy_of_reaction_kj_per_mol": -53.6}